Distorted molecules, calculated positions (pm) and forces (nN, ±0.014). Atoms in the order of the SMILES, hydrogens last

**CC[C@@H](C)OC(=O)CCl**

Energy above the relaxed shape: 312 zJ

{"atoms": ["C", "C", "C", "C", "O", "C", "O", "C", "Cl", "H", "H", "H", "H", "H", "H", "H", "H", "H", "H", "H"],
 "positions": [[-22.7, -97.6, 226.2], [99.8, -57.0, 132.4], [64.0, 43.2, 25.7], [195.8, 76.1, -57.9], [-31.6, -25.4, -67.5], [-106.2, 69.1, -126.2], [-106.3, 184.4, -123.7], [-216.0, -13.5, -212.9], [-331.6, -96.5, -107.5], [-100.1, -132.7, 155.6], [-5.3, -158.2, 291.6], [-54.3, 2.0, 271.9], [140.7, -158.6, 90.8], [177.9, -11.3, 194.4], [29.2, 129.0, 72.5], [268.5, 121.9, 10.6], [231.3, -15.8, -104.8], [161.9, 153.3, -140.4], [-160.9, -84.8, -269.1], [-273.2, 62.3, -260.8]],
 "forces": [[-2.751, 14.518, -13.629], [-0.365, -4.357, 1.667], [5.01, -5.242, -2.77], [-4.137, 2.433, -1.042], [1.803, 4.372, 2.588], [-4.971, -9.981, -3.349], [1.398, 6.323, 1.102], [1.916, 2.542, 3.41], [0.139, -0.354, 0.306], [0.093, 0.229, 1.064], [3.631, -10.971, 11.513], [-0.113, -2.236, -0.635], [-0.764, 3.303, 0.548], [-0.048, -0.326, -0.247], [-2.177, 2.546, 0.466], [-0.139, -0.302, -0.716], [0.182, 0.344, 0.221], [1.652, -2.36, 2.494], [-0.07, -0.768, -1.357], [-0.287, 0.285, -1.636]]}

**CN(C)/C=C/C=C/C=C\C1CCC1**

Energy above the relaxed shape: 1457 zJ

{"atoms": ["C", "N", "C", "C", "C", "C", "C", "C", "C", "C", "C", "C", "C", "H", "H", "H", "H", "H", "H", "H", "H", "H", "H", "H", "H", "H", "H", "H", "H", "H", "H", "H"],
 "positions": [[35.3, -246.3, 392.0], [166.9, -200.7, 379.5], [248.6, -313.5, 410.1], [179.4, -134.3, 241.9], [94.3, -91.6, 162.1], [152.8, -12.3, 40.3], [67.8, 35.1, -34.4], [86.5, 127.4, -145.6], [5.6, 152.6, -252.0], [-142.5, 166.7, -254.0], [-195.0, 300.8, -271.6], [-309.8, 223.7, -362.0], [-198.4, 114.9, -385.5], [16.6, -271.0, 503.7], [-30.6, -132.9, 421.1], [-6.1, -311.9, 312.3], [239.0, -399.7, 359.8], [258.4, -326.3, 518.7], [361.2, -253.1, 396.5], [295.6, -131.9, 243.5], [-25.4, -103.3, 198.4], [242.1, -9.7, 38.8], [-58.4, 0.1, -46.5], [195.4, 122.0, -164.6], [62.6, 230.2, -344.8], [-176.4, 103.1, -192.2], [-145.2, 361.1, -336.6], [-234.6, 346.9, -193.4], [-389.2, 193.5, -304.8], [-344.8, 275.7, -456.5], [-131.7, 128.5, -475.4], [-233.5, 14.9, -405.0]],
 "forces": [[-6.549, 6.456, 6.992], [-3.026, 0.815, -4.363], [9.573, 9.647, 3.201], [12.902, -6.866, 12.417], [-8.586, 3.6, -5.844], [-14.445, -8.217, 11.708], [-16.406, 5.217, -10.899], [3.628, -3.412, -2.329], [3.928, 6.54, -1.615], [9.415, 0.483, -8.033], [-5.751, -4.742, -4.036], [4.779, 3.577, -5.136], [-1.731, 1.218, -2.853], [0.673, -1.648, -3.161], [1.607, -4.874, -3.143], [-0.025, 0.739, 1.16], [-0.585, -4.77, -3.329], [-1.224, -0.359, -0.455], [-3.637, -4.033, -0.274], [-3.067, 0.919, -2.136], [5.449, 0.948, -2.796], [18.409, 1.569, -0.51], [5.838, 1.236, 2.498], [-0.566, 1.882, -0.465], [-2.671, -4.283, 4.24], [-5.01, -5.688, 8.808], [2.895, 2.429, -2.323], [-2.039, 3.576, 5.504], [-2.942, -1.531, 2.241], [0.316, -0.669, 2.003], [-0.944, 1.26, 1.525], [-0.21, -1.018, 1.405]]}

**CO[C@@](O)(CN)CC=O**

Energy above the relaxed shape: 269 zJ

{"atoms": ["C", "O", "C", "O", "C", "N", "C", "C", "O", "H", "H", "H", "H", "H", "H", "H", "H", "H", "H", "H"],
 "positions": [[-28.5, 196.2, -81.7], [44.9, 78.0, -49.2], [-21.6, -27.8, -19.0], [-106.2, -71.6, -113.9], [77.9, -133.9, 7.6], [143.1, -164.1, -125.8], [-111.0, -8.0, 106.9], [-24.6, 72.2, 215.3], [-65.6, 171.9, 264.1], [-99.2, 174.6, -164.2], [32.9, 273.3, -133.0], [-75.9, 233.9, -6.6], [-54.3, -116.2, -179.6], [43.7, -219.7, 39.1], [155.7, -98.5, 77.9], [200.0, -248.3, -133.6], [200.4, -82.2, -160.4], [-131.5, -103.5, 143.9], [-190.4, 56.0, 81.1], [63.8, 22.6, 247.2]],
 "forces": [[3.453, -3.074, -10.019], [5.033, 8.418, -2.615], [-4.454, -4.955, 5.5], [-3.693, -0.27, -2.398], [8.251, 4.765, -4.021], [0.718, 2.303, -0.761], [5.712, 3.2, 0.708], [-3.773, -3.787, -3.181], [-0.296, 2.869, 1.244], [-0.063, -0.433, 1.045], [0.623, -1.187, 1.512], [-4.329, 3.557, 7.6], [0.964, -0.733, -1.053], [-3.781, -6.842, 2.835], [-0.73, -0.065, -0.125], [-0.513, 0.646, 0.871], [-1.523, -2.285, 1.285], [-1.53, -2.049, 1.069], [-2.239, 0.448, -0.163], [2.173, -0.528, 0.668]]}

**CS(=O)(=O)[C@@H](O)/C=C\c1ccc(F)cc1**

Energy above the relaxed shape: 613 zJ

{"atoms": ["C", "S", "O", "O", "C", "O", "C", "C", "C", "C", "C", "C", "F", "C", "C", "H", "H", "H", "H", "H", "H", "H", "H", "H", "H", "H"],
 "positions": [[308.9, -80.3, 194.6], [271.4, -5.1, 35.2], [377.5, -52.4, -76.1], [221.8, 128.1, 37.2], [125.5, -110.0, 6.9], [167.9, -248.4, -9.2], [18.1, -124.6, 107.6], [-105.0, -50.7, 99.7], [-159.0, 25.9, -0.2], [-296.9, -3.9, -37.1], [-360.3, 86.3, -130.8], [-284.1, 174.0, -197.5], [-339.1, 261.0, -288.1], [-138.6, 203.3, -165.8], [-90.6, 124.6, -66.0], [333.8, -180.1, 190.6], [236.3, -34.6, 277.1], [413.1, -19.0, 220.5], [77.9, -85.1, -87.5], [243.7, -223.6, -79.7], [42.8, -171.0, 196.8], [-166.3, -79.5, 193.6], [-356.5, -78.0, 16.0], [-459.8, 76.7, -152.0], [-102.2, 282.6, -217.7], [23.8, 147.2, -38.5]],
 "forces": [[3.69, 10.814, 3.707], [2.408, -6.975, -5.985], [-6.01, 2.776, 7.073], [1.151, 1.643, 0.975], [-2.104, -4.079, -1.319], [5.451, 3.674, -4.127], [-4.564, 7.893, -2.154], [6.015, -8.503, 8.166], [-6.934, -0.473, -3.61], [1.774, 4.26, -0.413], [3.426, -3.739, 2.551], [5.935, 4.839, -0.606], [0.185, -1.409, 0.959], [-10.114, -5.034, 0.308], [7.977, 3.091, -0.122], [-0.155, -3.408, -0.392], [1.967, -2.413, -3.214], [-3.741, -2.649, -0.752], [0.456, 1.368, -0.384], [-2.965, -2.902, 3.167], [0.356, -1.818, 2.38], [0.812, 1.172, -2.921], [0.532, 0.266, -0.241], [-3.764, -0.35, -0.888], [2.714, 3.064, -1.758], [-4.5, -1.107, -0.405]]}

**N#C/C(CF)=N\O**

Energy above the relaxed shape: 29 zJ

{"atoms": ["N", "C", "C", "C", "F", "N", "O", "H", "H", "H"],
 "positions": [[-260.3, -44.9, -9.5], [-146.9, -23.0, -6.1], [-4.4, 0.9, -4.8], [86.7, -109.9, 32.9], [63.6, -147.7, 168.3], [47.0, 109.9, -32.7], [-45.5, 202.7, -67.1], [70.3, -200.3, -26.4], [187.6, -82.5, 25.9], [5.9, 284.8, -90.4]],
 "forces": [[-0.293, -0.097, 0.04], [0.431, 0.081, -0.111], [-2.05, -4.53, 1.427], [-1.739, -2.387, 1.853], [0.046, 0.649, -1.636], [2.573, 4.092, -1.133], [0.351, 3.044, -0.946], [-0.277, 0.344, 0.045], [2.009, 1.054, -0.246], [-1.052, -2.251, 0.706]]}

**COC(=O)CC(=O)[C@@H](O)CC#N**

Energy above the relaxed shape: 38 zJ

{"atoms": ["C", "O", "C", "O", "C", "C", "O", "C", "O", "C", "C", "N", "H", "H", "H", "H", "H", "H", "H", "H", "H"],
 "positions": [[-131.0, -175.2, 224.6], [-169.4, -119.5, 98.4], [-119.1, 2.4, 74.4], [-50.6, 66.8, 151.6], [-153.2, 53.9, -62.9], [-30.5, 34.1, -154.1], [-36.9, -44.4, -244.5], [89.6, 121.7, -134.9], [78.0, 217.3, -33.6], [214.8, 33.4, -115.4], [205.8, -58.1, -5.6], [190.5, -131.1, 80.8], [-22.8, -178.6, 232.2], [-178.4, -268.7, 225.1], [-169.8, -118.7, 307.7], [-234.6, -3.7, -106.8], [-177.0, 157.7, -57.3], [106.4, 180.9, -224.8], [45.6, 173.2, 48.0], [302.9, 94.0, -101.6], [230.6, -26.3, -212.4]],
 "forces": [[0.722, 1.137, 0.218], [0.561, 1.826, -0.262], [-0.448, 0.154, 0.206], [-0.36, -0.974, 0.229], [0.571, -1.916, -0.441], [-2.291, 0.63, -0.01], [0.549, -0.89, -0.797], [1.981, 0.859, 1.021], [-0.548, -0.298, 0.813], [0.471, -0.93, -3.82], [-0.212, 0.947, -1.293], [-0.296, -1.94, 2.317], [0.005, -0.358, -0.118], [-0.358, -2.199, 0.053], [-0.236, 0.786, 0.148], [0.23, 0.158, 0.092], [-0.182, 1.172, 0.245], [-0.227, -0.485, -0.415], [0.236, 0.504, -0.428], [0.207, 0.673, -0.03], [-0.376, 1.145, 2.276]]}

**NCNC(=S)NC(F)(F)F**

Energy above the relaxed shape: 222 zJ

{"atoms": ["N", "C", "N", "C", "S", "N", "C", "F", "F", "F", "H", "H", "H", "H", "H", "H"],
 "positions": [[-155.1, -172.6, 160.3], [-168.4, -82.7, 52.1], [-48.0, -32.5, -8.3], [23.2, 54.6, 45.9], [8.3, 134.4, 205.5], [151.8, 102.3, -23.9], [164.5, 101.1, -158.7], [162.7, -23.6, -214.9], [52.2, 167.7, -226.5], [265.5, 168.0, -198.9], [-97.4, -257.2, 127.8], [-96.9, -132.5, 240.7], [-217.5, -135.1, -31.9], [-218.3, 6.8, 93.7], [-10.3, -74.6, -89.9], [196.4, 181.5, 28.6]],
 "forces": [[4.476, -3.262, 1.963], [-1.901, 0.471, 0.093], [-0.894, -2.81, -2.443], [8.447, 9.396, 5.975], [-0.352, -2.54, -4.317], [-3.289, -1.259, 4.229], [-5.17, 0.886, -3.59], [0.079, 1.348, 1.11], [2.196, -2.104, 1.771], [2.887, 0.654, -0.609], [-2.03, 2.368, 1.159], [-1.976, -0.557, -2.572], [-0.596, 0.887, 1.052], [-0.346, -0.773, -1.146], [-0.088, -0.784, -1.328], [-1.443, -1.918, -1.345]]}

**COC(=O)N(N)C(=O)O**

Energy above the relaxed shape: 611 zJ

{"atoms": ["C", "O", "C", "O", "N", "N", "C", "O", "O", "H", "H", "H", "H", "H", "H"],
 "positions": [[-213.3, 120.4, -109.9], [-142.6, 46.3, 11.6], [-8.9, 14.3, -34.3], [15.8, 7.6, -159.3], [53.5, -40.5, 60.0], [14.9, -43.1, 187.7], [197.7, -80.7, 40.1], [263.3, -136.4, 119.6], [230.2, -90.6, -87.5], [-241.8, 28.9, -177.4], [-160.1, 186.4, -142.9], [-297.4, 139.8, -39.9], [81.9, 6.8, 248.0], [9.9, -128.4, 218.1], [174.6, -50.2, -136.0]],
 "forces": [[-10.968, -18.461, 9.951], [4.735, 2.194, -5.294], [-11.53, 1.152, -9.297], [-0.231, 2.05, 5.519], [11.496, -3.12, 3.811], [-0.382, 10.405, 1.519], [-2.958, -3.181, -4.634], [0.693, 0.692, 4.235], [11.28, -6.039, 8.932], [1.006, 3.771, 1.287], [8.981, 11.688, -5.934], [0.146, 1.493, -2.485], [-0.86, -0.376, -0.928], [-0.707, -9.76, 3.111], [-10.702, 7.491, -9.792]]}